# Calculated enthalpies of isomers (isolated molecules, 298.15 K, ±0.3 kcal/mol)

## C10H13NO

isomer: ΔH relative to the lowest isomer listed (kcal/mol)
- C/N=C(\Cc1ccccc1)OC: 0.0
- C/N=C(/Cc1ccccc1)OC: 3.5

## C12H20BN5O5

- C[C@@H]1C[C@@H](C=O)C[C@@](C)(NO)[C@H]1N(B(O)O)C(=O)c1nc[nH]n1: 0.0
- C[C@@H]1C[C@@H](C=O)C[C@](C)(NO)[C@H]1N(B(O)O)C(=O)c1nc[nH]n1: 2.0
- C[C@@H]1C[C@H](C=O)C[C@@](C)(NO)[C@@H]1N(B(O)O)C(=O)c1nc[nH]n1: 4.2
- C[C@@H]1C[C@@H](C=O)C[C@@](C)(NO)[C@@H]1N(B(O)O)C(=O)c1nc[nH]n1: 5.3